**Calculated deprotonation enthalpies (isolated molecules, 298.15 K, ±0.5 kcal/mol)**

O=CCC(S)CF

ion formed,atom,deprotonation enthalpy (kcal/mol)
O=CCC([S-])CF,S,337.6
O=C[CH-]C(S)CF,C,351.3

C=CCOC(C=C)C(C)=O

ion formed,atom,deprotonation enthalpy (kcal/mol)
C=CCO[C-](C=C)C(C)=O,C,350.6
C=CCOC(C=C)C([CH2-])=O,C,360.3

CC(C)(C)C=C=CCC(N)=O

ion formed,atom,deprotonation enthalpy (kcal/mol)
CC(C)(C)C=C=CCC([NH-])=O,N,357.4
CC(C)(C)C=C=C[CH-]C(N)=O,C,359.4

C#Cc1cccc(OCC)c1

ion formed,atom,deprotonation enthalpy (kcal/mol)
[C-]#Cc1cccc(OCC)c1,C,370.8

CC(=O)C(O)C(=O)OCCl

ion formed,atom,deprotonation enthalpy (kcal/mol)
[CH2-]C(=O)C(O)C(=O)OCCl,C,346.5
CC(=O)C([O-])C(=O)OCCl,O,355.2

CC(=O)NCOC(=O)C(N)NC(C)=O

ion formed,atom,deprotonation enthalpy (kcal/mol)
CC(=O)[N-]C(N)C(=O)OCNC(C)=O,N,341.0
CC(=O)[N-]COC(=O)C(N)NC(C)=O,N,344.7
[CH2-]C(=O)NCOC(=O)C(N)NC(C)=O,C,355.4
CC(=O)NCOC(=O)[C-](N)NC(C)=O,C,355.8
[CH2-]C(=O)NC(N)C(=O)OCNC(C)=O,C,359.7
CC(=O)NCOC(=O)C([NH-])NC(C)=O,N,366.8

N#Cc1ccc(C(=O)CC(=O)O)cc1

ion formed,atom,deprotonation enthalpy (kcal/mol)
N#Cc1ccc(C(=O)[CH-]C(=O)O)cc1,C,317.8
N#Cc1ccc(C(=O)CC(=O)[O-])cc1,O,327.2

NC(O)(CC1CCC1)C1CO1

ion formed,atom,deprotonation enthalpy (kcal/mol)
NC([O-])(CC1CCC1)C1CO1,O,364.7
[NH-]C(O)(CC1CCC1)C1CO1,N,377.9